# Calculated torsional profiles of CO[SiH2]C(C)(C)C (gas phase, the rest relaxed at each angle, atoms numbered as in the SMILES, hydrogens last, from a machine-learned potential, ±0.004 eV)

O2-Si3-C4-C5 angle (degrees): relative energy (eV)
-150: 0.052
-120: 0.109
-90: 0.050
-60: 0.000
-30: 0.052
0: 0.109
30: 0.052
60: 0.000
90: 0.050
120: 0.109
150: 0.052
180: 0.000